Acidities (computed, gas phase, 298.15 K, ±0.02 eV):

O=CC1CCC(C(F)(F)F)C(F)C1

| ion formed | atom | deprotonation enthalpy (eV) |
| --- | --- | --- |
| O=C[C-]1CCC(C(F)(F)F)C(F)C1 | C | 15.229 |

CC(=O)NC1CCCC(C=O)N1

| ion formed | atom | deprotonation enthalpy (eV) |
| --- | --- | --- |
| CC(=O)[N-]C1CCCC(C=O)N1 | N | 15.190 |
| CC(=O)NC1CCC[C-](C=O)N1 | C | 15.220 |
| CC(=O)NC1CCCC(C=O)[N-]1 | N | 15.888 |
| [CH2-]C(=O)NC1CCCC(C=O)N1 | C | 15.928 |

CC(=O)C1CCN(CO)C1

| ion formed | atom | deprotonation enthalpy (eV) |
| --- | --- | --- |
| [CH2-]C(=O)C1CCN(CO)C1 | C | 15.671 |
| CC(=O)[C-]1CCN(CO)C1 | C | 15.717 |
| CC(=O)C1CCN(C[O-])C1 | O | 15.854 |

O=C(CCc1ccccc1)c1cccc(Br)c1

| ion formed | atom | deprotonation enthalpy (eV) |
| --- | --- | --- |
| O=C([CH-]Cc1ccccc1)c1cccc(Br)c1 | C | 15.202 |